Computed isomers of C4H10OSi (isolated molecules, 298.15 K, from a machine-learned potential, ±0.3 kcal/mol)

isomer          enthalpy above the lowest of these (kcal/mol)
C=C(C)CO[SiH3]  0.0
C=CCCO[SiH3]    2.9
[SiH3]OCC1CC1   9.1
CCC[SiH2]C=O    15.1
C=C[SiH2]COC    32.9